Computed geometry (gas phase, Å, at the energy minimum):

39
C12H20N4OS2
C 0.6172 0.6870 -1.1107
C -3.0731 3.1634 1.5689
H -2.9145 4.2344 1.6740
H 1.6936 -2.7471 1.6180
H 1.4224 -3.0567 -0.7115
H 0.8801 -0.0921 -4.4603
H 0.2953 -1.8313 2.2287
H -1.6344 -1.3005 0.7042
N 0.1317 1.9142 -1.1797
C 0.4460 0.1987 -3.5147
H -0.4017 3.7636 2.1506
N 1.0384 -1.2907 0.3105
H 1.8874 -1.0820 2.2075
N 0.4149 0.7071 1.2543
C -1.8274 -2.0052 -0.1105
C 1.1680 0.1786 -2.3888
C 0.6224 -2.3200 -0.6413
O -3.0070 -2.7522 0.1462
H 0.1809 2.4022 3.1446
S -2.1486 2.2606 2.8246
H -0.9440 -3.7254 -1.0074
H -1.9266 -1.4277 -1.0373
H 4.6979 0.4454 -1.3285
N -0.2797 2.5528 -0.0748
H 3.2986 0.5363 -0.2473
C 1.2327 -1.7633 1.6731
S 2.8164 -0.4500 -2.4069
C -0.6871 -2.9920 -0.2414
C -0.0630 1.9447 1.0847
H 3.4840 1.7146 -1.5771
H 0.5114 -1.8705 -1.6218
C 3.6385 0.6838 -1.2698
H -4.1237 2.9373 1.7349
H -0.5881 0.5112 -3.4891
C -0.4621 2.6905 2.3164
H -3.7135 -2.1402 0.3568
C 0.6789 0.0099 0.1541
H -2.7827 2.8489 0.5700
H -0.5796 -3.5383 0.6964
SMILES: C=C(SC)c1nnc(CSC)nc1N(C)CCCO

46
C17H26OS2
C -1.1698 2.3285 0.8754
H 0.4266 -2.0026 -1.8340
S -0.6706 -1.6983 0.2344
C 3.2151 1.8248 -0.5788
H -3.3049 2.1635 0.4604
H 4.3816 -1.0241 -3.1348
H -1.5563 0.5434 -1.3859
H 1.7545 -3.2029 0.4923
C -0.3904 1.0073 1.0058
C 4.6819 1.5845 -0.3600
C -4.3697 -0.4199 0.3883
H 3.0376 2.8808 -0.7879
C 2.9130 -0.7411 -1.6470
H 5.3394 1.9513 -1.1668
H -4.7439 0.5268 0.7876
S 2.7087 0.9697 -2.0975
H -2.6412 0.6092 2.2701
H 0.0443 0.8586 1.9948
H -3.2989 -2.1373 1.1179
C 2.4094 -1.1188 0.8511
H -4.2041 -1.2902 2.3603
C -2.3346 -0.3547 1.8526
H 0.3019 -0.3016 -1.4376
H -3.2473 -1.1300 -1.2924
H -1.7653 -0.8683 2.6300
O 5.1311 0.9952 0.5928
H -4.0488 0.4048 -1.5873
H 0.4228 0.9862 0.2792
H -5.2454 -1.0031 0.1006
C -3.4973 -0.1681 -0.8383
C -1.4097 -0.0784 0.6586
H 3.4836 -2.8666 0.0032
C -3.5837 -1.1450 1.4747
H -2.3811 2.6850 -0.9307
C 2.4997 -2.4734 0.2075
H -0.5340 3.1203 0.4826
H 3.8266 -2.5440 -2.2242
H 1.6099 -0.9670 1.5610
H 3.3374 -0.6052 1.0552
H -1.5261 2.6640 1.8482
C -2.1992 0.5576 -0.5010
H 2.6319 1.5103 0.2818
C 0.5526 -1.2794 -1.0270
C 3.7585 -1.4755 -2.3767
C 2.0147 -1.3001 -0.5935
C -2.3606 2.0241 -0.0652
SMILES: C=C(SCC=O)C1(CS[C@]23CCCC[C@H]2CCC3)CC1

19
C6H11NS
H -2.0676 -0.9266 1.4072
C 0.6858 1.8118 -1.8486
H -0.3009 2.1053 0.6932
S 0.6999 -1.4973 0.5080
H 0.0063 -2.7594 2.3496
H 1.4395 2.4255 -2.3173
C 0.4748 0.4199 -2.3744
H -0.1843 2.3455 -1.4995
H 2.2232 0.4541 -1.0395
C 0.4587 0.2188 0.1993
H -0.7562 0.7590 1.8657
C -0.3217 -1.7870 1.9882
C -0.2475 1.0608 0.9626
H -0.5302 0.0268 -2.3408
H -0.0472 -1.0465 2.7364
H -2.0120 -2.5282 1.1553
C 1.1559 0.6341 -1.0477
H 1.0757 0.0836 -3.2049
N -1.7523 -1.8003 1.8072
SMILES: C=C(SCN)C1CC1

28
C11H13Br2NS
H -0.1192 -2.2747 1.1134
C 0.5981 -1.7936 1.7829
C -0.5527 0.3067 2.2669
H -0.2621 -2.8421 3.5109
H -1.3294 -0.4591 4.1817
H 1.5621 -2.2804 1.6424
H 0.8535 -1.5349 3.9055
C 1.6319 0.9455 -0.4421
H -1.3248 0.6298 1.5701
H 2.3873 1.3524 0.2161
Br -2.0617 2.6092 -1.4734
C -1.0614 -0.8187 3.1898
C 0.6636 -0.2849 1.5021
Br 0.4896 1.1393 -6.2638
C 0.7161 0.1094 0.0520
C 0.1553 -0.0710 -3.6066
H 1.5802 0.0968 1.9571
C -0.5065 0.2993 -2.3940
H -1.9519 -1.2766 2.7569
H -0.2408 1.1833 2.8327
S -0.5873 -0.6148 -0.9146
N -0.8073 1.9195 -3.8947
C -1.0868 1.5264 -2.6182
H 1.6477 1.2417 -1.4808
H -1.1175 2.7717 -4.3260
H 0.7094 -0.9756 -3.7812
C -0.0553 0.9446 -4.4966
C 0.0697 -1.8492 3.2118
SMILES: C=C(Sc1cc(Br)[nH]c1Br)C1CCCC1

29
C11H10ClN3O3S
H -2.3061 2.8193 3.0963
C -0.1869 0.2586 -1.9226
C -2.2296 2.8840 2.0209
H -2.5423 3.7916 1.5265
Cl -1.5657 -0.1271 -2.8864
O 3.0589 -1.6801 -3.0581
C 0.8554 1.4308 -0.1379
N 0.9475 -0.3258 -2.2706
H -2.2189 -2.7858 -0.7267
H 4.0272 -0.0181 -2.3346
N -0.6286 0.6790 3.1045
H 2.9516 1.0089 0.0648
H -0.7044 -2.8713 0.2177
H -2.2630 -3.1553 1.0234
H 2.1368 -1.5511 -3.3174
O -0.3102 -0.6061 3.4291
O -1.8981 -1.1905 0.4579
H 0.8176 2.1269 0.6890
N -0.7520 -1.4895 2.4661
C 3.3013 -0.7741 -2.0172
C -1.7728 1.8424 1.3147
C 2.0422 0.8122 -0.4851
C -1.2720 0.6291 1.9706
C -0.3106 1.1480 -0.8545
S -1.8671 1.8619 -0.4460
C 2.0469 -0.0673 -1.5645
H 3.7356 -1.3048 -1.1661
C -1.7582 -2.6003 0.2360
C -1.3346 -0.7454 1.5702
SMILES: C=C(Sc1ccc(CO)nc1Cl)c1nonc1OC

29
C7H10N8O3S
N 2.7078 1.2569 -2.0946
N 0.1596 -0.2435 0.9004
C -2.4090 -1.7573 -0.2506
H 3.4068 0.7222 -3.9557
H 4.4181 1.8555 -3.0307
C 3.4054 1.6156 -3.3390
N 1.5293 0.6639 -2.0768
N 2.8253 2.7027 -4.0566
O -2.2120 -0.6425 0.6176
H -3.4265 -1.6728 -0.6233
N 0.0802 0.0792 -0.2959
O -3.0378 0.3532 4.2472
H -1.9861 -3.8737 -0.0300
N -2.6328 -0.4337 3.4063
C -1.1055 -0.8092 1.4239
H -0.8104 1.1553 4.2992
O -3.1984 -1.4678 3.0878
C -2.1983 -3.0041 0.5874
C 1.2848 0.6291 -0.7733
H 1.8816 2.4940 -4.3487
H 0.4318 0.9478 2.9157
H -1.7005 -1.7123 -1.0773
S -0.7332 -2.6143 1.5677
H -3.0418 -3.1928 1.2455
H 2.8195 3.5524 -3.5116
N 3.1579 1.6010 -0.8982
N 2.2607 1.2000 -0.0350
C -0.5247 0.7168 3.3563
C -1.3518 -0.1217 2.7420
SMILES: C=C([N+](=O)[O-])[C@]1(/N=N/c2nnn(CN)n2)OCCS1